## Electron affinities of radicals, calculated (isolated molecules, 298.15 K, ±2 kJ/mol)

| radical | anion | electron affinity (kJ/mol) |
| --- | --- | --- |
| [CH2]C(=O)C1CCN(C(C)(C)C)C1 | [CH2-]C(=O)C1CCN(C(C)(C)C)C1 | 192.9 |
| CC(=O)[C]1CCN(C(C)(C)C)C1 | CC(=O)[C-]1CCN(C(C)(C)C)C1 | 148.6 |
| [CH2]C(=O)C1CCN(C(C)C)C1 | [CH2-]C(=O)C1CCN(C(C)C)C1 | 193.9 |
| CC(=O)[C]1CCN(C(C)C)C1 | CC(=O)[C-]1CCN(C(C)C)C1 | 150.2 |
| [CH2]C(=O)C1CCN(C(F)(F)F)C1 | [CH2-]C(=O)C1CCN(C(F)(F)F)C1 | 223.1 |
| CC(=O)[C]1CCN(C(F)(F)F)C1 | CC(=O)[C-]1CCN(C(F)(F)F)C1 | 186.5 |
| [CH2]C(=O)C1CCN(C(N)=O)C1 | [CH2-]C(=O)C1CCN(C(N)=O)C1 | 224.8 |
| CC(=O)[C]1CCN(C(N)=O)C1 | CC(=O)[C-]1CCN(C(N)=O)C1 | 192.5 |
| CC(=O)C1CCN(C([NH])=O)C1 | CC(=O)C1CCN(C([NH-])=O)C1 | 270.6 |